# Conformers (calculated, isolated molecules, atoms numbered as in the SMILES, hydrogens last, from a machine-learned potential, ±0.1 kcal/mol)

## N#C[C@H](Cc1ccc(C(F)(F)F)cc1)[C@@H]1CO1

conformer: shape | relative energy (kcal/mol)
- 1: C2-C3-C4-C5 -66°; C3-C4-C5-C6 -93°; C7-C8-C9-F10 -129°; C2-C3-C15-C16 -101° | 0.00
- 2: C2-C3-C4-C5 66°; C3-C4-C5-C6 88°; C7-C8-C9-F10 -70°; C2-C3-C15-C16 -95° | 0.37
- 3: C2-C3-C4-C5 66°; C3-C4-C5-C6 -89°; C7-C8-C9-F10 168°; C2-C3-C15-C16 -96° | 0.37
- 4: C2-C3-C4-C5 66°; C3-C4-C5-C6 89°; C7-C8-C9-F10 -112°; C2-C3-C15-C16 -95° | 0.38
- 5: C2-C3-C4-C5 -66°; C3-C4-C5-C6 -96°; C7-C8-C9-F10 -33°; C2-C3-C15-C16 24° | 1.04

## COC(=O)C#Cc1nc(S(=O)(=O)CC#N)ns1

- 1: C1-O2-C3-O4 0°; N8-C9-S10-O11 -70°; C9-S10-C13-C14 57° | 0.00
- 2: C1-O2-C3-O4 0°; N8-C9-S10-O11 -154°; C9-S10-C13-C14 -57° | 0.01
- 3: C1-O2-C3-O4 0°; N8-C9-S10-O11 -69°; C9-S10-C13-C14 57° | 0.18
- 4: C1-O2-C3-O4 0°; N8-C9-S10-O11 -93°; C9-S10-C13-C14 -62° | 0.41
- 5: C1-O2-C3-O4 0°; N8-C9-S10-O11 49°; C9-S10-C13-C14 -64° | 0.73